**Calculated enthalpies of isomers (gas phase, 298.15 K)**

C7H12ClPS (±1.9 kJ/mol)

| isomer | relative enthalpy (kJ/mol) |
| --- | --- |
| C=C[C@@H](S/C=C\Cl)P(C)C | 0.0 |
| C=C[C@@H](Cl)S/C=C/P(C)C | 5.6 |

C14H14N8O2 (±4 kJ/mol)

| isomer | relative enthalpy (kJ/mol) |
| --- | --- |
| NC(=O)c1cccnc1C(=O)Cc1cc(CCn2ncnn2)[nH]n1 | 0.0 |
| CN(C)c1cc(N)nc2c(/N=N/c3cnn[nH]3)c(C(=O)O)ccc12 | 56.0 |
| C=Cc1cccnc1NC(=O)c1cnnn1CCCc1nnon1 | 236.5 |
| O=C(Nc1ccncc1)[C@@]1(/C=N/O)CCCN1C#Cn1ncnn1 | 396.8 |

C7H12N2O2 (±2 kJ/mol)

| isomer | relative enthalpy (kJ/mol) |
| --- | --- |
| C=CCC(=O)NCNC(C)=O | 0.0 |
| COC(=O)C[C@@H](CN)CC#N | 38.0 |
| COC(=O)[C@@H](CN)CCC#N | 43.6 |
| CN(C)/C=C/C=N/CC(=O)O | 104.8 |
| CN(C)[C@@H]1NC(=O)[C@H]1[C@H]1CO1 | 224.1 |
| O=[N+]([O-])[C@@]12CCCCN[C@@H]1C2 | 372.6 |

C12H15NS2 (±1 kJ/mol)

| isomer | relative enthalpy (kJ/mol) |
| --- | --- |
| c1ccc2c(c1)CS[C@@H]1CCSCN[C@H]21 | 0.0 |
| c1ccc2c(c1)CS[C@@H]1CCSCN[C@@H]21 | 3.5 |